Bond dissociation enthalpies, calculated (isolated molecules, 298.15 K, ±2 kJ/mol)

COCC(=N)c1ccc(OC)cc1

bond,radicals formed,bond dissociation enthalpy (kJ/mol)
C-H,COCC(=N)c1c[c]c(OC)cc1 + [H] (hydrogen atom),470
C-H,COCC(=N)c1[c]cc(OC)cc1 + [H] (hydrogen atom),466
C-C,COC[C]=N + COc1cc[c]cc1,444
C-O,COCC(=N)c1cc[c]cc1 + C[O] (methoxy radical),428
C-H,[CH2]Oc1ccc(C(=N)COC)cc1 + [H] (hydrogen atom),409
C-H,[CH2]OCC(=N)c1ccc(OC)cc1 + [H] (hydrogen atom),406
N-H,COCC(=[N])c1ccc(OC)cc1 + [H] (hydrogen atom),387
C-H,CO[CH]C(=N)c1ccc(OC)cc1 + [H] (hydrogen atom),357
C-C,[CH2]OC + COc1ccc([C]=N)cc1,355
C-O,[CH3] (methyl radical) + COc1ccc(C(=N)C[O])cc1,352
C-O,C[O] (methoxy radical) + [CH2]C(=N)c1ccc(OC)cc1,323
C-O,COCC(=N)c1ccc([O])cc1 + [CH3] (methyl radical),268

NCCC(=O)C[N+](=O)[O-]

bond,radicals formed,bond dissociation enthalpy (kJ/mol)
N-H,[NH]CCC(=O)C[N+](=O)[O-] + [H] (hydrogen atom),424
C-H,NCCC(=O)[CH][N+](=O)[O-] + [H] (hydrogen atom),403
C-H,NC[CH]C(=O)C[N+](=O)[O-] + [H] (hydrogen atom),390
C-H,N[CH]CC(=O)C[N+](=O)[O-] + [H] (hydrogen atom),381
C-C,[CH2]CN + O=[C]C[N+](=O)[O-],367
C-N,[NH2] (amino radical) + [CH2]CC(=O)C[N+](=O)[O-],363
C-C,NCC[C]=O + [CH2][N+](=O)[O-],338
C-C,[CH2]N + [CH2]C(=O)C[N+](=O)[O-],326
C-N,[CH2]C(=O)CCN + O=[N+][O-],216

C=CCPCC(=C)C

bond,radicals formed,bond dissociation enthalpy (kJ/mol)
C-H,[CH]=C(C)CPCC=C + [H] (hydrogen atom),470
C-H,[CH]=CCPCC(=C)C + [H] (hydrogen atom),465
C-H,C=[C]CPCC(=C)C + [H] (hydrogen atom),451
C-C,C=[C]CPCC=C + [CH3] (methyl radical),417
C-C,[CH]=C (vinyl radical) + [CH2]PCC(=C)C,406
C-C,[CH2]PCC=C + C=[C]C,399
C-H,[CH2]C(=C)CPCC=C + [H] (hydrogen atom),372
C-H,C=CCP[CH]C(=C)C + [H] (hydrogen atom),363
C-H,C=C[CH]PCC(=C)C + [H] (hydrogen atom),358
P-H,C=CC[P]CC(=C)C + [H] (hydrogen atom),339
C-P,C=CC[PH] + [CH2]C(=C)C,254
C-P,[CH2]C=C (allyl radical) + C=C(C)C[PH],249

CC(=O)CC(O)c1ccccc1

bond,radicals formed,bond dissociation enthalpy (kJ/mol)
C-H,CC(=O)CC(O)c1cc[c]cc1 + [H] (hydrogen atom),472
C-H,CC(=O)CC(O)c1c[c]ccc1 + [H] (hydrogen atom),470
C-H,CC(=O)CC(O)c1[c]cccc1 + [H] (hydrogen atom),469
O-H,CC(=O)CC([O])c1ccccc1 + [H] (hydrogen atom),454
C-C,CC(=O)C[CH]O + [c]1ccccc1 (phenyl radical),413
C-H,[CH2]C(=O)CC(O)c1ccccc1 + [H] (hydrogen atom),403
C-H,CC(=O)[CH]C(O)c1ccccc1 + [H] (hydrogen atom),396
C-C,C[C]=O (acetyl radical) + [CH2]C(O)c1ccccc1,365
C-C,[CH3] (methyl radical) + O=[C]CC(O)c1ccccc1,359
C-O,CC(=O)C[CH]c1ccccc1 + [OH] (hydroxyl radical),359
C-H,CC(=O)C[C](O)c1ccccc1 + [H] (hydrogen atom),348
C-C,[CH2]C(C)=O + O[CH]c1ccccc1,300

C=CNNc1cc2c(c(C=NO)c1C)CC2

bond,radicals formed,bond dissociation enthalpy (kJ/mol)
C-H,C=CNNc1[c]c2c(c(C=NO)c1C)CC2 + [H] (hydrogen atom),475
C-H,[CH]=CNNc1cc2c(c(C=NO)c1C)CC2 + [H] (hydrogen atom),475
C-C,C=CNNc1cc2c([c]c1C)CC2 + [CH]=NO,462
C-H,C=[C]NNc1cc2c(c(C=NO)c1C)CC2 + [H] (hydrogen atom),459
C-C,C=CNNc1[c]c(C=NO)c2c(c1)CC2 + [CH3] (methyl radical),425
C-H,C=CNNc1cc2c(c([C]=NO)c1C)CC2 + [H] (hydrogen atom),423
C-H,C=CNNc1cc2c(c(C=NO)c1C)C[CH]2 + [H] (hydrogen atom),389
C-H,C=CNNc1cc2c(c(C=NO)c1C)[CH]C2 + [H] (hydrogen atom),378
C-H,[CH2]c1c(NNC=C)cc2c(c1C=NO)CC2 + [H] (hydrogen atom),375
O-H,C=CNNc1cc2c(c(C=N[O])c1C)CC2 + [H] (hydrogen atom),350
C-N,[CH]=C (vinyl radical) + Cc1c(N[NH])cc2c(c1C=NO)CC2,338
C-N,C=CN[NH] + Cc1[c]cc2c(c1C=NO)CC2,332
N-H,C=CN[N]c1cc2c(c(C=NO)c1C)CC2 + [H] (hydrogen atom),310
N-H,C=C[N]Nc1cc2c(c(C=NO)c1C)CC2 + [H] (hydrogen atom),306
N-O,C=CNNc1cc2c(c(C=[N])c1C)CC2 + [OH] (hydroxyl radical),262
N-N,C=C[NH] + Cc1c([NH])cc2c(c1C=NO)CC2,160

[N-]=[N+]=CC=CC=O

bond,radicals formed,bond dissociation enthalpy (kJ/mol)
C-H,[N-]=[N+]=CC=[C]C=O + [H] (hydrogen atom),474
C-C,[CH]=[N+]=[N-] + [CH]=CC=O,445
C-C,[CH]=CC=[N+]=[N-] + [CH]=O (formyl radical),423
C-H,[N-]=[N+]=[C]C=CC=O + [H] (hydrogen atom),406
C-H,[N-]=[N+]=C[C]=CC=O + [H] (hydrogen atom),401
C-H,[N-]=[N+]=CC=C[C]=O + [H] (hydrogen atom),377